Calculated bond lengths and angles (isolated molecules, atoms numbered as in the SMILES, hydrogens last):

COC(=O)c1ccc(N(C)C)cn1

bond,length (Å)
C1-O2,1.429
O2-C3,1.334
C3=O4,1.210
C3-C5,1.489
C5:C6,1.390
C6:C7,1.383
C7:C8,1.403
C8-N9,1.377
N9-C10,1.449
N9-C11,1.448
C8:C12,1.412
C12:N13,1.325
N13:C5,1.336

angle,value (degrees)
C1-O2-C3,114.0
O2-C3-O4,123.7
O2-C3-C5,113.3
O4-C3-C5,123.1
C3-C5-C6,118.4
C3-C5-N13,119.2
C6-C5-N13,122.4
C5-C6-C7,119.4
C6-C7-C8,119.3
C7-C8-N9,122.2
C7-C8-C12,116.4
N9-C8-C12,121.5
C8-N9-C10,118.4
C8-N9-C11,118.1

COC(=O)c1ccc(N)cn1

bond,length (Å)
C1-O2,1.430
O2-C3,1.333
C3=O4,1.209
C3-C5,1.490
C5:C6,1.392
C6:C7,1.383
C7:C8,1.394
C8-N9,1.386
C8:C10,1.402
C10:N11,1.325
N11:C5,1.336

angle,value (degrees)
C1-O2-C3,114.0
O2-C3-O4,123.8
O2-C3-C5,113.2
O4-C3-C5,123.0
C3-C5-C6,118.1
C3-C5-N11,119.0
C6-C5-N11,122.9
C5-C6-C7,119.0
C6-C7-C8,118.8
C7-C8-N9,121.9
C7-C8-C10,117.5
N9-C8-C10,120.6
C8-C10-N11,124.0
C10-N11-C5,117.8

COC(=O)c1ccc(SC)nc1

bond,length (Å)
C1-O2,1.432
O2-C3,1.341
C3=O4,1.207
C3-C5,1.480
C5:C6,1.398
C6:C7,1.376
C7:C8,1.405
C8-S9,1.751
S9-C10,1.796
C8:N11,1.330
N11:C12,1.339
C12:C5,1.388

angle,value (degrees)
C1-O2-C3,114.3
O2-C3-O4,123.5
O2-C3-C5,112.5
O4-C3-C5,124.1
C3-C5-C6,118.9
C3-C5-C12,122.8
C6-C5-C12,118.3
C5-C6-C7,118.9
C6-C7-C8,118.3
C7-C8-S9,117.4
C7-C8-N11,123.4
S9-C8-N11,119.2
C8-S9-C10,101.0
C8-N11-C12,117.5

COC(=O)c1ccc([N+](=O)[O-])cn1

bond,length (Å)
C1-O2,1.434
O2-C3,1.326
C3=O4,1.207
C3-C5,1.502
C5:C6,1.393
C6:C7,1.385
C7:C8,1.383
C8-N9,1.466
N9=O10,1.221
N9-O11,1.221
C8:C12,1.389
C12:N13,1.331
N13:C5,1.335

angle,value (degrees)
C1-O2-C3,114.1
O2-C3-O4,124.7
O2-C3-C5,113.0
O4-C3-C5,122.2
C3-C5-C6,117.5
C3-C5-N13,118.4
C6-C5-N13,124.1
C5-C6-C7,118.5
C6-C7-C8,117.0
C7-C8-N9,119.5
C7-C8-C12,121.1
N9-C8-C12,119.3
C8-N9-O10,117.4
C8-N9-O11,117.3

COc1ccc(C(C)=O)cn1

bond,length (Å)
C1-O2,1.427
O2-C3,1.339
C3:C4,1.407
C4:C5,1.371
C5:C6,1.406
C6-C7,1.486
C7-C8,1.508
C7=O9,1.216
C6:C10,1.384
C10:N11,1.343
N11:C3,1.320

angle,value (degrees)
C1-O2-C3,116.4
O2-C3-C4,116.3
O2-C3-N11,119.5
C4-C3-N11,124.2
C3-C4-C5,117.8
C4-C5-C6,119.4
C5-C6-C7,119.5
C5-C6-C10,117.6
C7-C6-C10,122.9
C6-C7-C8,118.6
C6-C7-O9,120.4
C8-C7-O9,121.0
C6-C10-N11,124.0
C10-N11-C3,117.0